Bond strengths, computed (gas phase, 298.15 K, from a machine-learned potential, ±0.02 eV)

OCCC1CN1:

bond: radicals formed | bond dissociation enthalpy (eV)
O-H: [O]CCC1CN1 + [H] | 4.661
C-H: OCCC1[CH]N1 + [H] | 4.550
C-H: OCC[C]1CN1 + [H] | 4.502
C-C: [CH2]CO + [CH]1CN1 | 4.296
C-H: OC[CH]C1CN1 + [H] | 4.254
C-O: [OH] + [CH2]CC1CN1 | 4.191
N-H: OCCC1C[N]1 + [H] | 4.144
C-H: O[CH]CC1CN1 + [H] | 4.017
C-C: [CH2]O + [CH2]C1CN1 | 3.734

COC(=O)CSCC#N:

C-C: [CH2]SCC(=O)OC + [C]#N | 4.859
C-H: [CH2]OC(=O)CSCC#N + [H] | 4.335
C-O: C[O] + N#CCSC[C]=O | 4.333
C-O: [CH3] + N#CCSCC([O])=O | 3.851
C-H: COC(=O)[CH]SCC#N + [H] | 3.829
C-C: CO[C]=O + [CH2]SCC#N | 3.765
C-H: COC(=O)CS[CH]C#N + [H] | 3.741
C-S: [CH2]C(=O)OC + N#CC[S] | 3.105
C-S: COC(=O)C[S] + [CH2]C#N | 2.891

NC(=O)C1CCCC1O:

N-H: [NH]C(=O)C1CCCC1O + [H] | 4.908
O-H: NC(=O)C1CCCC1[O] + [H] | 4.607
C-N: [NH2] + O=[C]C1CCCC1O | 4.354
C-H: NC(=O)C1CC[CH]C1O + [H] | 4.280
C-H: NC(=O)C1[CH]CCC1O + [H] | 4.217
C-H: NC(=O)C1C[CH]CC1O + [H] | 4.203
C-O: NC(=O)C1[CH]CCC1 + [OH] | 4.154
C-H: NC(=O)C1CCC[C]1O + [H] | 4.093
C-H: NC(=O)[C]1CCCC1O + [H] | 3.952
C-C: N[C]=O + OC1[CH]CCC1 | 3.779

CC(C)(C)c1cocn1:

C-H: CC(C)(C)c1[c]ocn1 + [H] | 5.255
C-H: CC(C)(C)c1co[c]n1 + [H] | 5.133
C-C: C[C](C)C + [c]1cocn1 | 4.718
C-H: [CH2]C(C)(C)c1cocn1 + [H] | 4.458
C-C: [CH3] + C[C](C)c1cocn1 | 3.352

CCc1c[nH]c(S)n1:

C-H: CCc1[c][nH]c(S)n1 + [H] | 5.200
C-C: [CH2]C + Sc1n[c]c[nH]1 | 4.729
C-H: [CH2]Cc1c[nH]c(S)n1 + [H] | 4.422
C-S: CCc1c[nH][c]n1 + [SH] | 3.962
C-H: C[CH]c1c[nH]c(S)n1 + [H] | 3.820
N-H: CCC1=C[N]C(S)=N1 + [H] | 3.706
C-C: [CH3] + [CH2]c1c[nH]c(S)n1 | 3.401
S-H: CCc1c[nH]c([S])n1 + [H] | 3.251

CC(=O)NC1CSCS1:

N-H: CC(=O)[N]C1CSCS1 + [H] | 4.653
C-H: [CH2]C(=O)NC1CSCS1 + [H] | 4.270
C-N: C[C]=O + [NH]C1CSCS1 | 4.140
C-H: CC(=O)NC1[CH]SCS1 + [H] | 4.098
C-H: CC(=O)N[C]1CSCS1 + [H] | 3.979
C-N: CC([NH])=O + [CH]1CSCS1 | 3.878
C-C: [CH3] + O=[C]NC1CSCS1 | 3.859
C-H: CC(=O)NC1CS[CH]S1 + [H] | 3.807